**Calculated isomers (isolated molecules, 298.15 K)**

C12H21N (±0.02 eV):

| isomer | relative enthalpy (eV) |
| --- | --- |
| C1CC[C@]23CC[C@H]2CNCC[C@H]3C1 | 0.947 |
| C1CC[C@H]2CC[C@@H]3CCC[C@]23NC1 | 0.236 |
| C1CC[C@]23CCN[C@H]2CCC[C@H]3C1 | 0.009 |
| C1C[C@H]2CCC[C@]23CCCN[C@H]3C1 | 0.000 |

C10H13BO2 (±0.02 eV):

| isomer | relative enthalpy (eV) |
| --- | --- |
| COc1ccc(BC[C@H]2CO2)cc1 | 2.402 |
| COc1ccc(CBC(C)=O)cc1 | 1.625 |
| Cc1ccc(BCCC(=O)O)cc1 | 0.000 |

C7H10N3OP (±0.01 eV):

| isomer | relative enthalpy (eV) |
| --- | --- |
| CP(C)c1cnc(/C=N/O)nc1 | 0.048 |
| CP(C)c1cnc(/C=N\O)nc1 | 0.000 |